Calculated reaction enthalpies from bond strengths (isolated molecules, 298.15 K, bond dissociation enthalpies in kJ/mol, ±2 kJ/mol)

C#Cc1ccc(C(C)(C)C)o1 + hydrogen sulfide (S) -> CC(C)(C)c1ccc(S)o1 + acetylene (C#C): ΔH 40.5 kJ/mol
  broken: C-C in C#Cc1ccc(C(C)(C)C)o1 614.3, S-H in hydrogen sulfide (S) 380.5
  formed: C-S in CC(C)(C)c1ccc(S)o1 397.1, C-H in acetylene (C#C) 557.2